Conformers (computed, isolated molecules, atoms numbered as in the SMILES, hydrogens last, ±0.1 kcal/mol)

c1cc(CCO[C@H]2CCN[C@@H]3CCS[C@H]32)cnn1:

{"conformer": "1", "shape": "C2-C3-C4-C5 -93°; C3-C4-C5-O6 60°; C4-C5-O6-C7 -175°; C5-O6-C7-C8 82°; O6 on C7 axial; C12 on C11 equatorial; S14 on C15 equatorial", "delta_e_kcal_per_mol": 0.00}
{"conformer": "2", "shape": "C2-C3-C4-C5 -82°; C3-C4-C5-O6 64°; C4-C5-O6-C7 -179°; C5-O6-C7-C8 140°; O6 on C7 axial; C12 on C11 equatorial; S14 on C15 equatorial", "delta_e_kcal_per_mol": 0.17}
{"conformer": "3", "shape": "C2-C3-C4-C5 23°; C3-C4-C5-O6 -71°; C4-C5-O6-C7 -175°; C5-O6-C7-C8 89°; O6 on C7 axial; C12 on C11 equatorial; S14 on C15 equatorial", "delta_e_kcal_per_mol": 0.28}
{"conformer": "4", "shape": "C2-C3-C4-C5 -85°; C3-C4-C5-O6 63°; C4-C5-O6-C7 -175°; C5-O6-C7-C8 140°; O6 on C7 axial; C12 on C11 equatorial; S14 on C15 equatorial", "delta_e_kcal_per_mol": 0.57}
{"conformer": "5", "shape": "C2-C3-C4-C5 -85°; C3-C4-C5-O6 -63°; C4-C5-O6-C7 -91°; C5-O6-C7-C8 144°; O6 on C7 axial; C12 on C11 equatorial; S14 on C15 equatorial", "delta_e_kcal_per_mol": 1.61}

c1cc(CCO[C@H]2CCN[C@@H]3CCS[C@@H]32)cnn1:

{"conformer": "1", "shape": "C2-C3-C4-C5 108°; C3-C4-C5-O6 -59°; C4-C5-O6-C7 153°; C5-O6-C7-C8 159°; O6 on C7 axial; C12 on C11 equatorial; S14 on C15 axial", "delta_e_kcal_per_mol": 0.00}
{"conformer": "2", "shape": "C2-C3-C4-C5 -81°; C3-C4-C5-O6 65°; C4-C5-O6-C7 -156°; C5-O6-C7-C8 161°; O6 on C7 axial; C12 on C11 equatorial; S14 on C15 axial", "delta_e_kcal_per_mol": 1.73}
{"conformer": "3", "shape": "C2-C3-C4-C5 89°; C3-C4-C5-O6 -63°; C4-C5-O6-C7 111°; C5-O6-C7-C8 78°; O6 on C7 axial; C12 on C11 equatorial; S14 on C15 axial", "delta_e_kcal_per_mol": 2.10}
{"conformer": "4", "shape": "C2-C3-C4-C5 -14°; C3-C4-C5-O6 70°; C4-C5-O6-C7 174°; C5-O6-C7-C8 152°; O6 on C7 axial; C12 on C11 equatorial; S14 on C15 axial", "delta_e_kcal_per_mol": 2.48}
{"conformer": "5", "shape": "C2-C3-C4-C5 -18°; C3-C4-C5-O6 -59°; C4-C5-O6-C7 -180°; C5-O6-C7-C8 81°; O6 on C7 axial; C12 on C11 equatorial; S14 on C15 axial", "delta_e_kcal_per_mol": 2.56}

c1cc(CCc2ncoc2Nc2ncno2)c2ccsc2c1:

{"conformer": "1", "shape": "C2-C3-C4-C5 -101°; C3-C4-C5-C6 61°; C4-C5-C6-N7 95°; O9-C10-N11-C12 124°; C10-N11-C12-N13 -11°", "delta_e_kcal_per_mol": 0.00}
{"conformer": "2", "shape": "C2-C3-C4-C5 -101°; C3-C4-C5-C6 63°; C4-C5-C6-N7 96°; O9-C10-N11-C12 123°; C10-N11-C12-N13 169°", "delta_e_kcal_per_mol": 0.55}
{"conformer": "3", "shape": "C2-C3-C4-C5 -82°; C3-C4-C5-C6 -58°; C4-C5-C6-N7 -92°; O9-C10-N11-C12 -130°; C10-N11-C12-N13 12°", "delta_e_kcal_per_mol": 0.65}
{"conformer": "4", "shape": "C2-C3-C4-C5 -83°; C3-C4-C5-C6 -62°; C4-C5-C6-N7 -86°; O9-C10-N11-C12 -62°; C10-N11-C12-N13 168°", "delta_e_kcal_per_mol": 0.88}

c1cc(CCc2nnco2)c[nH]1:

{"conformer": "1", "shape": "C2-C3-C4-C5 -83°; C3-C4-C5-C6 -59°; C4-C5-C6-N7 -63°", "delta_e_kcal_per_mol": 0.00}
{"conformer": "2", "shape": "C2-C3-C4-C5 80°; C3-C4-C5-C6 57°; C4-C5-C6-N7 69°", "delta_e_kcal_per_mol": 0.02}
{"conformer": "3", "shape": "C2-C3-C4-C5 74°; C3-C4-C5-C6 59°; C4-C5-C6-N7 -123°", "delta_e_kcal_per_mol": 0.26}
{"conformer": "4", "shape": "C2-C3-C4-C5 72°; C3-C4-C5-C6 -180°; C4-C5-C6-N7 -107°", "delta_e_kcal_per_mol": 0.53}
{"conformer": "5", "shape": "C2-C3-C4-C5 -84°; C3-C4-C5-C6 57°; C4-C5-C6-N7 -121°", "delta_e_kcal_per_mol": 0.54}

c1cc(CN[C@]23CC[C@@H]2CCCN3)c2nnccc2c1:

{"conformer": "1", "shape": "C2-C3-C4-N5 -114°; C3-C4-N5-C6 176°; C4-N5-C6-C7 -86°; N5 on C6 axial; C7 on C6 equatorial; C8 on C9 equatorial; hydrogen bond N5-H···N15 2.27 Å", "delta_e_kcal_per_mol": 0.00}
{"conformer": "2", "shape": "C2-C3-C4-N5 116°; C3-C4-N5-C6 -175°; C4-N5-C6-C7 -71°; N5 on C6 axial; C7 on C6 equatorial; C8 on C9 equatorial; hydrogen bond N5-H···N15 2.27 Å", "delta_e_kcal_per_mol": 1.01}
{"conformer": "3", "shape": "C2-C3-C4-N5 3°; C3-C4-N5-C6 117°; C4-N5-C6-C7 -76°; N5 on C6 axial; C7 on C6 equatorial; C8 on C9 equatorial", "delta_e_kcal_per_mol": 2.99}

c1cc(CN[C@]23CCCC[C@@]24CCN[C@H]4SCN3)on1:

{"conformer": "1", "shape": "C2-C3-C4-N5 -122°; C3-C4-N5-C6 90°; C4-N5-C6-C7 -57°; N5 on C6 axial; N18 on C6 equatorial; C12 on C11 axial; C15 on C11 equatorial; N5 on C6 axial; C7 on C6 equatorial; C10 on C11 equatorial; C12 on C11 axial; N14 on C15 equatorial", "delta_e_kcal_per_mol": 0.00}
{"conformer": "2", "shape": "C2-C3-C4-N5 65°; C3-C4-N5-C6 102°; C4-N5-C6-C7 -65°; N5 on C6 axial; N18 on C6 equatorial; C12 on C11 axial; C15 on C11 equatorial; N5 on C6 axial; C7 on C6 equatorial; C10 on C11 equatorial; C12 on C11 axial; N14 on C15 equatorial", "delta_e_kcal_per_mol": 1.35}
{"conformer": "3", "shape": "C2-C3-C4-N5 -80°; C3-C4-N5-C6 -74°; C4-N5-C6-C7 -43°; N5 on C6 axial; N18 on C6 equatorial; C12 on C11 axial; C15 on C11 equatorial; N5 on C6 axial; C7 on C6 equatorial; C10 on C11 equatorial; C12 on C11 axial; N14 on C15 equatorial", "delta_e_kcal_per_mol": 2.95}
{"conformer": "4", "shape": "C2-C3-C4-N5 119°; C3-C4-N5-C6 179°; C4-N5-C6-C7 -55°; N5 on C6 axial; N18 on C6 equatorial; C12 on C11 axial; C15 on C11 equatorial; N5 on C6 axial; C7 on C6 equatorial; C10 on C11 equatorial; C12 on C11 axial; N14 on C15 equatorial", "delta_e_kcal_per_mol": 3.85}
{"conformer": "5", "shape": "C2-C3-C4-N5 66°; C3-C4-N5-C6 -177°; C4-N5-C6-C7 -54°; N5 on C6 axial; N18 on C6 equatorial; C12 on C11 axial; C15 on C11 equatorial; N5 on C6 axial; C7 on C6 equatorial; C10 on C11 equatorial; C12 on C11 axial; N14 on C15 equatorial", "delta_e_kcal_per_mol": 4.51}